Molecules relaxed and distorted: computed positions (Å); atoms in the order of the SMILES, hydrogens last

CP(C)[C@@H]1CC[C@H]1c1ccc(F)cc1:

Relaxed:
Positions:
C1 -3.174 1.697 -0.984
P2 -2.390 0.621 0.284
C3 -1.312 1.864 1.103
C4 -1.132 -0.194 -0.768
C5 -1.571 -1.327 -1.728
C6 -0.259 -2.062 -1.382
C7 -0.178 -1.218 -0.086
C8 1.143 -0.755 0.443
C9 2.050 -0.073 -0.372
C10 3.268 0.377 0.122
C11 3.572 0.136 1.450
F12 4.748 0.571 1.936
C13 2.706 -0.536 2.291
C14 1.492 -0.977 1.774
H15 -3.875 2.376 -0.500
H16 -3.734 1.083 -1.688
H17 -2.434 2.284 -1.531
H18 -0.642 1.364 1.803
H19 -1.927 2.566 1.666
H20 -0.711 2.417 0.378
H21 -0.544 0.552 -1.312
H22 -1.751 -1.064 -2.767
H23 -2.439 -1.858 -1.335
H24 -0.282 -3.144 -1.273
H25 0.540 -1.789 -2.071
H26 -0.726 -1.729 0.708
H27 1.806 0.116 -1.409
H28 3.974 0.906 -0.500
H29 2.980 -0.704 3.322
H30 0.801 -1.501 2.422

3.779 eV higher:
Positions:
C1 -3.225 1.744 -1.043
P2 -2.433 0.565 0.243
C3 -1.317 1.827 1.092
C4 -1.178 -0.088 -0.773
C5 -1.588 -1.307 -1.565
C6 -0.250 -1.976 -1.398
C7 -0.116 -1.369 -0.006
C8 1.156 -0.712 0.353
C9 2.067 -0.041 -0.393
C10 3.232 0.349 0.059
C11 3.548 0.110 1.547
F12 4.767 0.541 1.942
C13 2.697 -0.455 2.294
C14 1.445 -0.885 1.721
H15 -3.927 2.479 -0.482
H16 -3.705 1.184 -1.696
H17 -2.379 2.240 -1.436
H18 -0.701 1.369 1.747
H19 -1.942 2.632 1.655
H20 -0.763 2.459 0.263
H21 -0.522 0.544 -1.250
H22 -1.663 -1.051 -2.630
H23 -2.452 -1.922 -1.323
H24 -0.375 -3.043 -1.301
H25 0.464 -1.760 -2.086
H26 -0.696 -1.719 0.698
H27 1.844 -0.003 -1.396
H28 3.962 0.795 -0.536
H29 2.843 -0.638 3.360
H30 0.708 -1.558 2.340

C[Si](C)(C)[C@@H]1NC(=O)[C@H]1[C@H]1CO1:

1.639 eV higher:
Positions:
C1 2.308 1.224 0.519
Si2 1.459 -0.429 0.462
C3 0.912 -0.885 2.313
C4 2.524 -1.715 -0.222
C5 -0.103 -0.493 -0.534
N6 0.003 0.088 -1.852
C7 -0.932 1.102 -1.706
O8 -1.462 1.843 -2.535
C9 -1.165 0.753 -0.261
C10 -2.541 0.297 0.112
C11 -3.777 0.825 -0.629
O12 -3.157 -0.466 -0.751
H13 3.142 1.189 1.066
H14 2.372 1.499 -0.501
H15 1.516 1.924 0.952
H16 0.269 -0.228 2.712
H17 0.374 -1.936 2.262
H18 1.880 -1.016 2.866
H19 2.140 -2.738 -0.185
H20 3.421 -1.817 0.345
H21 2.807 -1.441 -1.199
H22 -0.651 -1.419 -0.475
H23 0.385 -0.345 -2.665
H24 -0.865 1.585 0.364
H25 -2.668 0.072 1.138
H26 -4.652 0.864 -0.120
H27 -3.517 1.502 -1.427

Relaxed:
Positions:
C1 2.206 1.222 0.500
Si2 1.416 -0.466 0.530
C3 0.941 -0.950 2.270
C4 2.576 -1.728 -0.211
C5 -0.162 -0.425 -0.499
N6 -0.019 0.095 -1.879
C7 -0.953 1.080 -1.755
O8 -1.410 1.884 -2.526
C9 -1.167 0.749 -0.263
C10 -2.555 0.348 0.125
C11 -3.729 0.826 -0.606
O12 -3.226 -0.505 -0.801
H13 3.149 1.212 1.049
H14 2.419 1.534 -0.523
H15 1.569 1.981 0.956
H16 0.271 -0.212 2.715
H17 0.435 -1.916 2.290
H18 1.822 -1.023 2.909
H19 2.114 -2.716 -0.253
H20 3.489 -1.814 0.379
H21 2.866 -1.448 -1.225
H22 -0.696 -1.381 -0.486
H23 0.384 -0.309 -2.708
H24 -0.797 1.539 0.391
H25 -2.684 0.052 1.161
H26 -4.681 0.876 -0.095
H27 -3.580 1.490 -1.447

CC(=O)O[C@@H](C[SiH3])C(F)F:

Relaxed:
Positions:
C1 1.851 2.056 1.025
C2 1.620 0.679 0.486
O3 2.418 -0.220 0.470
O4 0.360 0.562 0.003
C5 -0.012 -0.733 -0.497
C6 -1.524 -0.815 -0.468
Si7 -2.243 -0.426 1.222
C8 0.567 -0.897 -1.890
F9 0.014 0.001 -2.743
F10 0.250 -2.138 -2.344
H11 2.859 2.126 1.415
H12 1.125 2.268 1.806
H13 1.703 2.785 0.231
H14 0.444 -1.498 0.133
H15 -1.944 -0.135 -1.212
H16 -1.819 -1.825 -0.753
H17 -1.448 -1.120 2.256
H18 -2.229 1.022 1.502
H19 -3.637 -0.908 1.277
H20 1.648 -0.781 -1.920

2.442 eV higher:
Positions:
C1 1.821 2.094 1.024
C2 1.659 0.570 0.540
O3 2.519 -0.165 0.469
O4 0.333 0.435 0.040
C5 -0.028 -0.761 -0.451
C6 -1.540 -0.877 -0.585
Si7 -2.255 -0.311 1.195
C8 0.551 -0.881 -1.892
F9 0.087 0.050 -2.735
F10 0.162 -2.098 -2.210
H11 2.950 2.198 1.416
H12 1.180 2.262 1.797
H13 1.604 2.755 0.267
H14 0.370 -1.467 0.165
H15 -1.977 -0.026 -1.347
H16 -1.817 -1.852 -0.677
H17 -1.346 -1.184 2.336
H18 -2.214 1.014 1.483
H19 -3.698 -0.827 1.290
H20 1.630 -0.753 -1.883